Enthalpies of homolysis of CC1CC2CCCC1C2 (computed, gas phase, 298.15 K, ±0.5 kcal/mol)

bond  radicals formed          enthalpy of homolysis (kcal/mol)
C-C   [CH3] + [CH]1CC2CCCC1C2  87.3
C-H   [CH2]C1CC2CCCC1C2 + [H]  101.5
C-H   C[C]1CC2CCCC1C2 + [H]    95.1
C-H   CC1[CH]C2CCCC1C2 + [H]   98.0
C-H   CC1C[C]2CCCC1C2 + [H]    102.5
C-H   CC1CC2[CH]CCC1C2 + [H]   99.0
C-H   CC1CC2C[CH]CC1C2 + [H]   97.5
C-H   CC1CC2CC[CH]C1C2 + [H]   99.0
C-H   CC1CC2CCC[C]1C2 + [H]    102.8
C-H   CC1CC2[CH]C1CCC2 + [H]   101.1